Computed forces (±0.009 eV/Å), one bond to hydrogen stretched or pressed. Atoms in the order of the SMILES, hydrogens last

molecule                             bond    relaxed length (Å)  length (Å)  force on H, away from its neighbour (eV/Å)  energy above the relaxed shape (eV)
COC(=O)[C@H]1CC[C@@H](c2ccncc2)C1=O  C6–H21  1.088               0.958       6.340                                       0.360